Calculated positions (pm), a relaxed molecule. Atoms in no particular order

{"atoms": ["Si", "C", "N", "C", "H", "H", "C", "H", "C", "C", "H", "H", "H", "C", "H", "H", "H", "C", "H", "H", "C", "C", "H", "H"],
 "positions": [[318.1, 305.9, -94.7], [2.9, -45.4, -11.5], [127.5, 116.4, -138.9], [7.6, -166.7, 56.7], [336.4, 265.5, 46.1], [240.4, 190.4, -296.8], [-106.0, -217.7, 118.3], [-404.5, -269.1, 106.4], [124.5, 6.2, -75.4], [-230.8, -26.7, 44.8], [214.2, -56.5, -65.7], [-100.7, -311.9, 171.3], [-418.6, -125.9, 207.6], [-227.0, -148.7, 113.1], [-326.2, -265.4, 263.9], [-121.1, 119.1, -69.2], [-323.8, 28.4, 40.5], [254.9, 158.3, -193.4], [221.7, 417.0, -101.7], [447.8, 350.0, -149.9], [-117.9, 24.7, -16.8], [-350.8, -205.2, 176.6], [100.9, -221.3, 61.9], [330.0, 78.2, -193.1]]}

SMILES: Cc1ccc(/C=N/C[SiH3])cc1